Conformers, computed (gas phase, atoms numbered as in the SMILES, hydrogens last, from a machine-learned potential, ±0.4 kJ/mol):

CO[C@H]1CC[C@H](Cc2nnnn2CB(O)O)CO1:

conformer: shape | relative energy (kJ/mol)
1: C1-O2-C3-C4 174°; C5-C6-C7-C8 63°; C6-C7-C8-N9 36°; N11-N12-C13-B14 -106°; N12-C13-B14-O15 11°; O2 on C3 equatorial; C7 on C6 equatorial | 0.00
2: C1-O2-C3-C4 174°; C5-C6-C7-C8 63°; C6-C7-C8-N9 -98°; N11-N12-C13-B14 -99°; N12-C13-B14-O15 -10°; O2 on C3 equatorial; C7 on C6 equatorial | 0.04
3: C1-O2-C3-C4 -61°; C5-C6-C7-C8 -59°; C6-C7-C8-N9 -79°; N11-N12-C13-B14 -103°; N12-C13-B14-O15 -9°; O2 on C3 equatorial; C7 on C6 equatorial | 13.00

CO[C@H]1CC[C@@](Cl)(C(C)=O)C1:

1: C1-O2-C3-C4 178°; C5-C6-C8-C9 -48° | 0.00
2: C1-O2-C3-C4 174°; C5-C6-C8-C9 -55° | 2.76
3: C1-O2-C3-C4 79°; C5-C6-C8-C9 -52° | 3.24
4: C1-O2-C3-C4 173°; C5-C6-C8-C9 171° | 4.00
5: C1-O2-C3-C4 170°; C5-C6-C8-C9 -48° | 8.01

CO[C@@H]1CC[C@@](Cl)(Sc2nncc(C(=O)O)n2)CC1:

1: C1-O2-C3-C4 62°; C5-C6-S8-C9 65°; C6-S8-C9-N10 0°; C12-C13-C14-O15 1°; C13-C14-O16-H29 0°; O2 on C3 equatorial; Cl7 on C6 axial; S8 on C6 equatorial; hydrogen bond O16-H···N17 2.05 Å | 0.00
2: C1-O2-C3-C4 -72°; C5-C6-S8-C9 -65°; C6-S8-C9-N10 -171°; C12-C13-C14-O15 6°; C13-C14-O16-H29 -180°; O2 on C3 equatorial; Cl7 on C6 axial; S8 on C6 equatorial | 3.14
3: C1-O2-C3-C4 -168°; C5-C6-S8-C9 -65°; C6-S8-C9-N10 -170°; C12-C13-C14-O15 6°; C13-C14-O16-H29 -180°; O2 on C3 equatorial; Cl7 on C6 axial; S8 on C6 equatorial | 3.15
4: C1-O2-C3-C4 -72°; C5-C6-S8-C9 -174°; C6-S8-C9-N10 -12°; C12-C13-C14-O15 2°; C13-C14-O16-H29 -180°; O2 on C3 equatorial; Cl7 on C6 axial; S8 on C6 equatorial | 4.75
5: C1-O2-C3-C4 -160°; C5-C6-S8-C9 -174°; C6-S8-C9-N10 -10°; C12-C13-C14-O15 0°; C13-C14-O16-H29 0°; hydrogen bond O16-H···N17 2.05 Å | 16.52

CO[C@H]1CC[C@H](Cl)[C@@H](C(N)=O)[C@H](S(C)(=O)=O)CC1:

1: C1-O2-C3-C4 71°; C6-C8-C9-N10 -124°; C8-C9-N10-H29 -176°; C8-C12-S13-C14 86° | 0.00
2: C1-O2-C3-C4 163°; C6-C8-C9-N10 -83°; C8-C9-N10-H29 -176°; C8-C12-S13-C14 106° | 0.54
3: C1-O2-C3-C4 79°; C6-C8-C9-N10 -164°; C8-C9-N10-H29 178°; C8-C12-S13-C14 -71°; hydrogen bond N10-H···O15 2.06 Å | 0.56
4: C1-O2-C3-C4 169°; C6-C8-C9-N10 -130°; C8-C9-N10-H29 -175°; C8-C12-S13-C14 78° | 2.76
5: C1-O2-C3-C4 -56°; C6-C8-C9-N10 -155°; C8-C9-N10-H29 -175°; C8-C12-S13-C14 -73°; hydrogen bond N10-H···O15 2.06 Å | 9.77

CO[C@H]1CC[C@@H](Cl)[C@H](C(N)=O)[C@H](S(C)(=O)=O)CC1:

1: C1-O2-C3-C4 68°; C6-C8-C9-N10 178°; C8-C9-N10-H29 -2°; C8-C12-S13-C14 170°; hydrogen bond N10-H···O15 1.92 Å | 0.00
2: C1-O2-C3-C4 81°; C6-C8-C9-N10 172°; C8-C9-N10-H29 4°; C8-C12-S13-C14 69°; hydrogen bond N10-H···O16 1.89 Å | 7.23
3: C1-O2-C3-C4 -41°; C6-C8-C9-N10 173°; C8-C9-N10-H29 -3°; C8-C12-S13-C14 67°; hydrogen bond N10-H···O16 1.91 Å | 14.05
4: C1-O2-C3-C4 166°; C6-C8-C9-N10 131°; C8-C9-N10-H29 177°; C8-C12-S13-C14 -83° | 14.13
5: C1-O2-C3-C4 149°; C6-C8-C9-N10 140°; C8-C9-N10-H29 17°; C8-C12-S13-C14 156° | 16.37

CO[C@H]1CC[C@H](Cl)[C@H]2CC[C@@H](CNc3ccccc3)C[C@H]21:

1: C1-O2-C3-C4 172°; C10-C11-C12-N13 176°; C11-C12-N13-C14 55°; C12-N13-C14-C15 -147°; O2 on C3 equatorial; Cl7 on C6 equatorial; C9 on C8 equatorial; C20 on C21 axial; C6 on C8 axial; C12 on C11 equatorial; C3 on C21 equatorial | 0.00
2: C1-O2-C3-C4 170°; C10-C11-C12-N13 -66°; C11-C12-N13-C14 176°; C12-N13-C14-C15 -166°; O2 on C3 equatorial; Cl7 on C6 equatorial; C9 on C8 equatorial; C20 on C21 axial; C6 on C8 axial; C12 on C11 equatorial; C3 on C21 equatorial | 5.15
3: C1-O2-C3-C4 170°; C10-C11-C12-N13 -64°; C11-C12-N13-C14 176°; C12-N13-C14-C15 -163°; O2 on C3 equatorial; Cl7 on C6 equatorial; C9 on C8 equatorial; C20 on C21 axial; C6 on C8 axial; C12 on C11 equatorial; C3 on C21 equatorial | 5.22
4: C1-O2-C3-C4 170°; C10-C11-C12-N13 62°; C11-C12-N13-C14 -112°; C12-N13-C14-C15 24°; O2 on C3 equatorial; Cl7 on C6 equatorial; C9 on C8 equatorial; C20 on C21 axial; C6 on C8 axial; C12 on C11 equatorial; C3 on C21 equatorial | 7.03
5: C1-O2-C3-C4 75°; C10-C11-C12-N13 67°; C11-C12-N13-C14 -81°; C12-N13-C14-C15 -24°; O2 on C3 equatorial; Cl7 on C6 equatorial; C9 on C8 equatorial; C20 on C21 axial; C6 on C8 axial; C12 on C11 equatorial; C3 on C21 equatorial | 9.74